Electron affinities of radicals, computed (gas phase, 298.15 K, machine-learned potential, ±0.5 kcal/mol)

| radical | anion | electron affinity (kcal/mol) |
| --- | --- | --- |
| [CH2]C(=O)Oc1nc(C)c[nH]1 | [CH2-]C(=O)Oc1nc(C)c[nH]1 | 57.9 |
| [CH2]C(=O)Oc1nc(CN)c[nH]1 | [CH2-]C(=O)Oc1nc(CN)c[nH]1 | 60.6 |
| CC(=O)Oc1nc(C[NH])c[nH]1 | CC(=O)Oc1nc(C[NH-])c[nH]1 | 19.9 |
| CC(=O)OC1=NC(CN)=C[N]1 | CC(=O)Oc1nc(CN)c[n-]1 | 69.5 |